Proton affinities (calculated, gas phase, 298.15 K, machine-learned potential, ±0.5 kcal/mol)

CS(=O)(=O)C=CCCl:

ion formed	atom	proton affinity (kcal/mol)
CS(=O)(=[OH+])C=CCCl	O	194.8

OB(O)c1ccccn1:

ion formed	atom	proton affinity (kcal/mol)
OB(O)c1cccc[nH+]1	N	227.1
OB([OH2+])c1ccccn1	O	179.9